# Computed enthalpies of homolysis (gas phase, 298.15 K, ±1.9 kJ/mol)

## OCc1noc(F)n1

bond: radicals formed; enthalpy of homolysis (kJ/mol)
C-H: O[CH]c1noc(F)n1 + hydrogen atom, [H]; 348.6
C-O: hydroxyl radical, [OH] + [CH2]c1noc(F)n1; 350.5
O-H: [O]Cc1noc(F)n1 + hydrogen atom, [H]; 450.1
C-C: [CH2]O + Fc1n[c]no1; 452.5
C-F: OCc1n[c]on1 + fluorine atom, [F]; 546.9

## OCCPCCF

C-P: [CH2]CO + FCC[PH]; 302.3
C-P: OCC[PH] + [CH2]CF; 304.5
C-C: [CH2]O + [CH2]PCCF; 339.1
P-H: OCC[P]CCF + hydrogen atom, [H]; 339.2
C-C: [CH2]PCCO + [CH2]F; 362.4
C-H: O[CH]CPCCF + hydrogen atom, [H]; 382.5
C-O: hydroxyl radical, [OH] + [CH2]CPCCF; 388.8
C-H: OCCP[CH]CF + hydrogen atom, [H]; 397.5
C-H: OC[CH]PCCF + hydrogen atom, [H]; 397.6
C-H: OCCPC[CH]F + hydrogen atom, [H]; 411.1
O-H: [O]CCPCCF + hydrogen atom, [H]; 440.8
C-F: [CH2]CPCCO + fluorine atom, [F]; 464.9

## OCC1C2C(Cl)C12

C-Cl: OCC1C2[CH]C21 + chlorine atom, [Cl]; 363.0
C-C: [CH2]O + ClC1C2[CH]C12; 373.3
C-H: O[CH]C1C2C(Cl)C12 + hydrogen atom, [H]; 387.2
C-O: hydroxyl radical, [OH] + [CH2]C1C2C(Cl)C12; 389.3
C-H: OCC1C2[C](Cl)C12 + hydrogen atom, [H]; 417.2
C-H: OC[C]1C2C(Cl)C12 + hydrogen atom, [H]; 425.7
O-H: [O]CC1C2C(Cl)C12 + hydrogen atom, [H]; 437.9
C-H: OCC1[C]2C(Cl)C21 + hydrogen atom, [H]; 469.2

## CC=C=CCC(C)=O

C-C: [CH2]C=C=CC + acetyl radical, C[C]=O; 293.8
C-C: [CH]=C=CC + [CH2]C(C)=O; 304.4
C-C: methyl radical, [CH3] + [CH]=C=CCC(C)=O; 331.8
C-H: CC=C=C[CH]C(C)=O + hydrogen atom, [H]; 337.9
C-C: CC=C=CC[C]=O + methyl radical, [CH3]; 351.9
C-H: C[C]=C=CCC(C)=O + hydrogen atom, [H]; 362.3
C-H: CC=C=[C]CC(C)=O + hydrogen atom, [H]; 367.9
C-H: [CH2]C=C=CCC(C)=O + hydrogen atom, [H]; 372.1
C-H: [CH2]C(=O)CC=C=CC + hydrogen atom, [H]; 402.5